**Conformers of C=C[C@@H](O/C=C/C=O)c1ccccc1, calculated (gas phase, atoms numbered as in the SMILES, hydrogens last, from a machine-learned potential, ±0.004 eV)**

conformer: shape | ΔE (eV)
1: C1-C2-C3-O4 123°; C2-C3-O4-C5 -165°; C3-O4-C5-C6 -2°; C5-C6-C7-O8 -179°; C2-C3-C9-C10 94° | 0.000
2: C1-C2-C3-O4 127°; C2-C3-O4-C5 -78°; C3-O4-C5-C6 0°; C5-C6-C7-O8 180°; C2-C3-C9-C10 94° | 0.029
3: C1-C2-C3-O4 127°; C2-C3-O4-C5 -78°; C3-O4-C5-C6 -1°; C5-C6-C7-O8 180°; C2-C3-C9-C10 34° | 0.043
4: C1-C2-C3-O4 120°; C2-C3-O4-C5 -69°; C3-O4-C5-C6 180°; C5-C6-C7-O8 -180°; C2-C3-C9-C10 -94° | 0.063
5: C1-C2-C3-O4 -130°; C2-C3-O4-C5 -163°; C3-O4-C5-C6 -3°; C5-C6-C7-O8 -1°; C2-C3-C9-C10 93° | 0.068